Deprotonation enthalpies of CC(=O)CC(=O)C=CCOC(C)=O, calculated (isolated molecules, 298.15 K, machine-learned potential, ±2 kJ/mol)

| ion formed | atom | deprotonation enthalpy (kJ/mol) |
| --- | --- | --- |
| CC(=O)[CH-]C(=O)C=CCOC(C)=O | C | 1402.9 |
| [CH2-]C(=O)CC(=O)C=CCOC(C)=O | C | 1485.2 |
| [CH2-]C(=O)OCC=CC(=O)CC(C)=O | C | 1511.9 |